A relaxed molecule: calculated positions (Å); atoms in no particular order

atom x y z
C1 -0.376 -1.699 -0.289
C2 -0.752 3.518 -1.395
H3 -1.116 4.347 -1.984
H4 -1.602 0.612 -0.423
H5 -0.068 3.729 -0.586
C6 0.288 1.324 0.141
C7 2.142 1.788 1.997
H8 2.817 0.938 2.071
C9 -1.140 2.275 -1.662
H10 -0.368 -4.770 1.271
H11 -0.672 -1.112 0.568
H12 2.729 2.670 1.745
H13 -1.821 2.064 -2.476
H14 0.123 -3.216 1.992
O15 0.152 -3.889 -1.023
H16 0.207 -1.785 -2.306
C17 -0.123 -1.157 -1.490
H18 1.685 1.947 2.971
C19 -0.210 -3.156 -0.121
C20 -0.519 -3.695 1.252
H21 -1.550 -3.459 1.519
C22 1.122 1.539 0.984
C23 -0.716 1.059 -0.889
O24 -0.231 0.124 -1.868

Bonds of each atom but hydrogen, with their lengths:
C1: H11 1.080, C17 1.342, C19 1.476
C2: H3 1.080, H5 1.080, C9 1.329
C6: C22 1.205, C23 1.463
C7: H8 1.088, H12 1.089, H18 1.088, C22 1.459
C9: C2 1.329, H13 1.082, C23 1.502
O15: C19 1.217
C17: C1 1.342, H16 1.081, O24 1.340
C19: C1 1.476, O15 1.217, C20 1.507
C20: H10 1.086, H14 1.091, C19 1.507, H21 1.091
C22: C6 1.205, C7 1.459
C23: H4 1.096, C6 1.463, C9 1.502, O24 1.438
O24: C17 1.340, C23 1.438

Double bonds: C1=C17, C2=C9, O15=C19
Triple bond: C6#C22

SMILES: C=C[C@H](C#CC)O/C=C/C(C)=O

Atoms in the order of the SMILES: C2, C9, C23, C6, C22, C7, O24, C17, C1, C19, C20, O15